Bond dissociation enthalpies, computed (isolated molecules, 298.15 K, ±2 kJ/mol)

COC(=O)c1cccc(C=O)c1:

bond: radicals formed; bond dissociation enthalpy (kJ/mol)
C-O: [CH3] (methyl radical) + [O]C(=O)c1cccc(C=O)c1; 370.1
C-O: C[O] (methoxy radical) + O=[C]c1cccc(C=O)c1; 423.5
C-C: CO[C]=O + O=Cc1c[c]ccc1; 450.3
C-C: COC(=O)c1c[c]ccc1 + [CH]=O (formyl radical); 414.1
C-H: [CH2]OC(=O)c1cccc(C=O)c1 + [H] (hydrogen atom); 415.9
C-H: COC(=O)c1[c]ccc(C=O)c1 + [H] (hydrogen atom); 476.6
C-H: COC(=O)c1c[c]cc(C=O)c1 + [H] (hydrogen atom); 473.5
C-H: COC(=O)c1cc[c]c(C=O)c1 + [H] (hydrogen atom); 476.0
C-H: COC(=O)c1cccc([C]=O)c1 + [H] (hydrogen atom); 381.5
C-H: COC(=O)c1[c]c(C=O)ccc1 + [H] (hydrogen atom); 478.8

COC(=O)c1cccc(CC#N)c1:

C-O: [CH3] (methyl radical) + N#CCc1cccc(C([O])=O)c1; 369.4
C-O: C[O] (methoxy radical) + N#CCc1cccc([C]=O)c1; 423.1
C-C: CO[C]=O + N#CCc1c[c]ccc1; 451.4
C-C: COC(=O)c1c[c]ccc1 + [CH2]C#N; 399.4
C-C: [CH2]c1cccc(C(=O)OC)c1 + [C]#N; 451.0
C-H: [CH2]OC(=O)c1cccc(CC#N)c1 + [H] (hydrogen atom); 415.7
C-H: COC(=O)c1[c]ccc(CC#N)c1 + [H] (hydrogen atom); 477.8
C-H: COC(=O)c1c[c]cc(CC#N)c1 + [H] (hydrogen atom); 473.8
C-H: COC(=O)c1cc[c]c(CC#N)c1 + [H] (hydrogen atom); 477.4
C-H: COC(=O)c1cccc([CH]C#N)c1 + [H] (hydrogen atom); 346.5
C-H: COC(=O)c1[c]c(CC#N)ccc1 + [H] (hydrogen atom); 476.7

COC(=O)c1cccc(CN)c1:

C-O: [CH3] (methyl radical) + NCc1cccc(C([O])=O)c1; 365.3
C-O: C[O] (methoxy radical) + NCc1cccc([C]=O)c1; 420.0
C-C: CO[C]=O + NCc1c[c]ccc1; 451.5
C-C: COC(=O)c1c[c]ccc1 + [CH2]N; 400.3
C-N: [CH2]c1cccc(C(=O)OC)c1 + [NH2] (amino radical); 307.9
C-H: [CH2]OC(=O)c1cccc(CN)c1 + [H] (hydrogen atom); 414.6
C-H: COC(=O)c1[c]ccc(CN)c1 + [H] (hydrogen atom); 476.2
C-H: COC(=O)c1c[c]cc(CN)c1 + [H] (hydrogen atom); 471.3
C-H: COC(=O)c1cc[c]c(CN)c1 + [H] (hydrogen atom); 472.1
C-H: COC(=O)c1cccc([CH]N)c1 + [H] (hydrogen atom); 335.6
N-H: COC(=O)c1cccc(C[NH])c1 + [H] (hydrogen atom); 419.0
C-H: COC(=O)c1[c]c(CN)ccc1 + [H] (hydrogen atom); 475.4